## Calculated bond lengths and angles (gas phase, atoms numbered as in the SMILES, hydrogens last)

### NCC/C=C/c1cccc(CN)c1

bond	length (Å)
N1-C2	1.459
C2-C3	1.526
C3-C4	1.496
C4=C5	1.338
C5-C6	1.469
C6:C7	1.397
C7:C8	1.390
C8:C9	1.389
C9:C10	1.396
C10-C11	1.509
C11-N12	1.461
C10:C13	1.390
C13:C6	1.399

angle	value (degrees)
N1-C2-C3	109.7
C2-C3-C4	111.6
C3-C4-C5	124.0
C4-C5-C6	126.6
C5-C6-C7	118.8
C5-C6-C13	122.7
C7-C6-C13	118.5
C6-C7-C8	120.7
C7-C8-C9	120.0
C8-C9-C10	120.3
C9-C10-C11	119.8
C9-C10-C13	119.3
C11-C10-C13	120.9
C10-C11-N12	111.7

### NCC/C=C\c1cccc(CN)c1

bond	length (Å)
N1-C2	1.464
C2-C3	1.526
C3-C4	1.499
C4=C5	1.341
C5-C6	1.474
C6:C7	1.399
C7:C8	1.388
C8:C9	1.393
C9:C10	1.392
C10-C11	1.514
C11-N12	1.459
C10:C13	1.393
C13:C6	1.395

angle	value (degrees)
N1-C2-C3	110.8
C2-C3-C4	112.8
C3-C4-C5	128.0
C4-C5-C6	127.5
C5-C6-C7	119.5
C5-C6-C13	121.9
C7-C6-C13	118.6
C6-C7-C8	120.4
C7-C8-C9	120.2
C8-C9-C10	120.3
C9-C10-C11	121.2
C9-C10-C13	118.9
C11-C10-C13	119.9
C10-C11-N12	116.4

### CC(=O)OCC(=N)[Si](C)(C)C

bond	length (Å)
C1-C2	1.498
C2=O3	1.202
C2-O4	1.355
O4-C5	1.428
C5-C6	1.514
C6=N7	1.279
C6-Si8	1.898
Si8-C9	1.857
Si8-C10	1.871
Si8-C11	1.865

angle	value (degrees)
C1-C2-O3	125.9
C1-C2-O4	110.7
O3-C2-O4	123.4
C2-O4-C5	115.1
O4-C5-C6	112.9
C5-C6-N7	123.5
C5-C6-Si8	118.6
N7-C6-Si8	117.8
C6-Si8-C9	108.3
C6-Si8-C10	108.2
C6-Si8-C11	107.1
C9-Si8-C10	111.5
C9-Si8-C11	111.7
C10-Si8-C11	109.9

### CS(=O)(=O)[C@H]1N[C@@H]1COC1CCSCC1

bond	length (Å)
C1-S2	1.764
S2=O3	1.437
S2=O4	1.431
S2-C5	1.765
C5-N6	1.461
N6-C7	1.462
C7-C8	1.496
C8-O9	1.411
O9-C10	1.425
C10-C11	1.527
C11-C12	1.521
C12-S13	1.807
S13-C14	1.808
C14-C15	1.522
C7-C5	1.479
C15-C10	1.520

angle	value (degrees)
C1-S2-O3	108.6
C1-S2-O4	108.2
C1-S2-C5	103.1
O3-S2-O4	120.3
O3-S2-C5	106.5
O4-S2-C5	108.8
S2-C5-N6	117.2
S2-C5-C7	116.9
N6-C5-C7	59.6
C5-N6-C7	60.8
N6-C7-C8	116.6
N6-C7-C5	59.6
C8-C7-C5	118.6
C7-C8-O9	106.7